Calculated heats of reaction (gas phase, 298.15 K, machine-learned potential, ±3 kJ/mol)

| reaction | heat of reaction (kJ/mol) | ΔG (kJ/mol) |
| --- | --- | --- |
| COC1(Cl)CCC(F)C1=O + hydrogen chloride, Cl ⇌ COC1CCC(F)C1=O + chlorine, ClCl | 136 | 133 |
| COC1CCC(F)C1O ⇌ COC1CCC(F)C1=O + hydrogen, [H][H] | 90 | 54 |
| COC1CCC(c2ccncc2)C1O ⇌ COC1CCC(c2ccncc2)C1=O + hydrogen, [H][H] | 66 | 30 |
| COC1CCC(c2ccncc2)C1(O)O ⇌ COC1CCC(c2ccncc2)C1=O + water, O | 34 | -14 |
| COC1CCC(Cl)C1=O + hydrogen chloride, Cl ⇌ COC1CCCC1=O + chlorine, ClCl | 114 | 111 |
| COC1CCCC1=NO + water, O ⇌ COC1CCCC1=O + hydroxylamine, NO | 53 | 46 |
| COCC1CCC(Br)C1(O)OC ⇌ COCC1CCC(Br)C1=O + methanol, CO | 45 | -11 |
| COCC1CC=CC1=O + hydrogen bromide, Br ⇌ COCC1CCC(Br)C1=O | -45 | 2 |
| COCC1CCCC1=NO + water, O ⇌ COCC1CCCC1=O + hydroxylamine, NO | 43 | 37 |
| CC1CCCC1=O + dimethyl ether, COC ⇌ COCC1CCCC1=O + methane, C | -24 | -17 |
| ethane, CC + CCC1CCC(c2ccc(OC)cc2)C1=O ⇌ COc1ccc(C2CCC(C(C)C)C2=O)cc1 + methane, C | -17 | -10 |
| COc1ccc(C2CCC(C(C)C)C2=NO)cc1 + water, O ⇌ COc1ccc(C2CCC(C(C)C)C2=O)cc1 + hydroxylamine, NO | 39 | 33 |
| COc1ccc(C2CCC([SiH3])(Cl)C2=O)cc1 + hydrogen chloride, Cl ⇌ COc1ccc(C2CCC([SiH3])C2=O)cc1 + chlorine, ClCl | 113 | 110 |
| COc1ccc(C2CCC([SiH3])C2=O)c(Cl)c1 + hydrogen chloride, Cl ⇌ COc1ccc(C2CCC([SiH3])C2=O)cc1 + chlorine, ClCl | 125 | 122 |
| COc1ccc(C2CCCC2O)cc1 ⇌ COc1ccc(C2CCCC2=O)cc1 + hydrogen, [H][H] | 57 | 20 |
| COc1ccc(C2CCCC2=O)c(Cl)c1 + hydrogen chloride, Cl ⇌ COc1ccc(C2CCCC2=O)cc1 + chlorine, ClCl | 126 | 121 |
| CP(C)C1CCC(C(N)=O)C1O ⇌ CP(C)C1CCC(C(N)=O)C1=O + hydrogen, [H][H] | 43 | 9 |
| CP(C)C1(Cl)CCC(C(N)=O)C1=O + hydrogen chloride, Cl ⇌ CP(C)C1CCC(C(N)=O)C1=O + chlorine, ClCl | 117 | 115 |
| CP(C)C1CCC(c2ccc([N+](=O)[O-])cc2)C1(O)C#N ⇌ CP(C)C1CCC(c2ccc([N+](=O)[O-])cc2)C1=O + hydrogen cyanide, C#N | 39 | -9 |
| CP(C)C1CCC(c2ccc([N+](=O)[O-])cc2)C1(O)O ⇌ CP(C)C1CCC(c2ccc([N+](=O)[O-])cc2)C1=O + water, O | 19 | -31 |
| COC1(O)CCCC1P(C)C ⇌ CP(C)C1CCCC1=O + methanol, CO | 33 | -23 |
| CP(C)C1CCCC1=NO + water, O ⇌ CP(C)C1CCCC1=O + hydroxylamine, NO | 43 | 36 |
| CS(=O)(=O)C1CCC(c2ccc(Cl)o2)C1=O + hydrogen chloride, Cl ⇌ CS(=O)(=O)C1CCC(c2ccco2)C1=O + chlorine, ClCl | 110 | 106 |
| CS(=O)(=O)C1CCC(c2ccco2)C1O ⇌ CS(=O)(=O)C1CCC(c2ccco2)C1=O + hydrogen, [H][H] | 68 | 31 |